Calculated conformers (gas phase, atoms numbered as in the SMILES, hydrogens last, ±0.004 eV):

O=S(=O)(Nc1cnccn1)[C@@]12CCC[C@H]1CCO2:

conformer: shape | ΔE (eV)
1: O1-S2-N4-C5 -179°; S2-N4-C5-C6 45°; O1-S2-C11-C12 -36° | 0.000
2: O1-S2-N4-C5 168°; S2-N4-C5-C6 -51°; O1-S2-C11-C12 -172° | 0.008
3: O1-S2-N4-C5 -9°; S2-N4-C5-C6 -41°; O1-S2-C11-C12 -178° | 0.042
4: O1-S2-N4-C5 82°; S2-N4-C5-C6 50°; O1-S2-C11-C12 -171° | 0.110

C#C[C@@H]1CCC[C@@H](C2CC2)N1:

1: C6-C7-C8-C9 -89°; C2 on C3 equatorial; C8 on C7 axial | 0.000
2: C6-C7-C8-C9 -156°; C2 on C3 axial; C8 on C7 equatorial | 0.013
3: C6-C7-C8-C9 167°; C2 on C3 axial; C8 on C7 equatorial | 0.042
4: C6-C7-C8-C9 47°; C2 on C3 axial; C8 on C7 equatorial | 0.045
5: C6-C7-C8-C9 4°; C2 on C3 equatorial; C8 on C7 axial | 0.133

C#C[C@@H]1CCC[C@H](C2CC2)N1:

1: C6-C7-C8-C9 155°; C2 on C3 equatorial; C8 on C7 equatorial | 0.000
2: C6-C7-C8-C9 -77°; C2 on C3 equatorial; C8 on C7 equatorial | 0.070
3: C6-C7-C8-C9 157°; C2 on C3 equatorial; C8 on C7 equatorial | 0.093
4: C6-C7-C8-C9 -93°; C2 on C3 equatorial; C8 on C7 equatorial | 0.114
5: C6-C7-C8-C9 155° | 0.293

C=CN(C(=O)c1ccc2ccccc2c1OCC)c1nnn[nH]1:

1: C1-C2-N3-C4 179°; C2-N3-C4-O5 160°; N3-C4-C6-C7 137°; C14-C15-O16-C17 107°; C15-O16-C17-C18 169°; hydrogen bond N23-H···O5 1.97 Å | 0.000
2: C1-C2-N3-C4 179°; C2-N3-C4-O5 -1°; N3-C4-C6-C7 104°; C14-C15-O16-C17 91°; C15-O16-C17-C18 176° | 0.017
3: C1-C2-N3-C4 176°; C2-N3-C4-O5 163°; N3-C4-C6-C7 133°; C14-C15-O16-C17 80°; C15-O16-C17-C18 80°; hydrogen bond N23-H···O5 1.95 Å | 0.030
4: C1-C2-N3-C4 175°; C2-N3-C4-O5 163°; N3-C4-C6-C7 132°; C14-C15-O16-C17 114°; C15-O16-C17-C18 -72°; hydrogen bond N23-H···O5 1.96 Å | 0.037
5: C1-C2-N3-C4 176°; C2-N3-C4-O5 174°; N3-C4-C6-C7 -73°; C14-C15-O16-C17 88°; C15-O16-C17-C18 -176°; hydrogen bond N23-H···O5 1.95 Å | 0.106

C#C[C@@H](C=C)OC/C=C/SC:

1: C2-C3-C4-C5 125°; C2-C3-O6-C7 62°; C3-O6-C7-C8 64°; O6-C7-C8-C9 -114°; C8-C9-S10-C11 159° | 0.000
2: C2-C3-C4-C5 -4°; C2-C3-O6-C7 68°; C3-O6-C7-C8 180°; O6-C7-C8-C9 6°; C8-C9-S10-C11 149° | 0.024
3: C2-C3-C4-C5 -3°; C2-C3-O6-C7 -61°; C3-O6-C7-C8 -177°; O6-C7-C8-C9 3°; C8-C9-S10-C11 145° | 0.027
4: C2-C3-C4-C5 -2°; C2-C3-O6-C7 -59°; C3-O6-C7-C8 -169°; O6-C7-C8-C9 -123°; C8-C9-S10-C11 -148° | 0.030
5: C2-C3-C4-C5 -117°; C2-C3-O6-C7 72°; C3-O6-C7-C8 78°; O6-C7-C8-C9 13°; C8-C9-S10-C11 151° | 0.031

C#C[C@@H](C=C)OC/C=C\SC:

1: C2-C3-C4-C5 -5°; C2-C3-O6-C7 68°; C3-O6-C7-C8 -178°; O6-C7-C8-C9 -140°; C8-C9-S10-C11 153° | 0.000
2: C2-C3-C4-C5 -3°; C2-C3-O6-C7 -63°; C3-O6-C7-C8 176°; O6-C7-C8-C9 140°; C8-C9-S10-C11 -153° | 0.002
3: C2-C3-C4-C5 -2°; C2-C3-O6-C7 -63°; C3-O6-C7-C8 173°; O6-C7-C8-C9 141°; C8-C9-S10-C11 -155° | 0.002
4: C2-C3-C4-C5 -2°; C2-C3-O6-C7 -60°; C3-O6-C7-C8 -173°; O6-C7-C8-C9 -142°; C8-C9-S10-C11 154° | 0.009
5: C2-C3-C4-C5 -116°; C2-C3-O6-C7 66°; C3-O6-C7-C8 -179°; O6-C7-C8-C9 -141°; C8-C9-S10-C11 152° | 0.015